Calculated positions (Å), relaxed molecules. Atoms in the order of the SMILES, hydrogens last

O=C[C@@H](S)/C=C/C1CCC1:

atom x y z
O1 1.056 -3.050 -3.148
C2 1.192 -1.885 -2.874
C3 1.625 -1.391 -1.514
S4 3.329 -0.756 -1.719
C5 0.767 -0.260 -1.048
C6 0.145 -0.245 0.132
C7 -0.717 0.859 0.619
C8 -0.419 1.473 2.011
C9 -1.940 1.595 2.237
C10 -2.134 0.518 1.149
H11 1.031 -1.090 -3.623
H12 1.618 -2.218 -0.809
H13 3.836 -1.875 -2.252
H14 0.666 0.582 -1.725
H15 0.269 -1.093 0.803
H16 -0.779 1.649 -0.132
H17 0.019 0.724 2.671
H18 0.188 2.375 2.043
H19 -2.327 1.389 3.232
H20 -2.313 2.563 1.905
H21 -2.146 -0.482 1.583
H22 -2.967 0.618 0.457

Bonds of each atom but hydrogen, with their lengths:
O1: C2 1.204
C2: O1 1.204, C3 1.510, H11 1.104
C3: C2 1.510, S4 1.830, C5 1.494, H12 1.087
S4: C3 1.830, H13 1.339
C5: C3 1.494, C6 1.334, H14 1.085
C6: C5 1.334, C7 1.483, H15 1.088
C7: C6 1.483, C8 1.550, C10 1.551, H16 1.092
C8: C7 1.550, C9 1.543, H17 1.090, H18 1.088
C9: C8 1.543, C10 1.543, H19 1.087, H20 1.089
C10: C7 1.551, C9 1.543, H21 1.090, H22 1.088

Double bonds: O1=C2, C5=C6

C3 [C@@H]: H12, S4, C5 clockwise seen from C2
C5=C6 E: C3 and C7 on opposite sides

C=C(CO/C=C/P(C)C)c1ccc(C#N)cc1:

atom x y z
C1 -2.533 -0.232 -2.194
C2 -1.555 0.256 -1.424
C3 -0.771 -0.672 -0.546
O4 0.611 -0.479 -0.806
C5 1.462 -1.203 -0.047
C6 1.161 -2.087 0.915
P7 2.499 -2.931 1.786
C8 1.898 -4.664 1.649
C9 1.985 -2.610 3.522
C10 -1.248 1.701 -1.352
C11 -0.703 2.263 -0.194
C12 -0.456 3.624 -0.109
C13 -0.736 4.450 -1.198
C14 -0.481 5.858 -1.114
N15 -0.280 6.997 -1.046
C16 -1.256 3.901 -2.371
C17 -1.502 2.539 -2.443
H18 -3.177 0.411 -2.777
H19 -2.722 -1.296 -2.239
H20 -0.971 -0.472 0.511
H21 -1.049 -1.707 -0.751
H22 2.488 -0.986 -0.314
H23 0.131 -2.309 1.174
H24 2.508 -5.310 2.281
H25 0.854 -4.756 1.953
H26 2.000 -5.003 0.619
H27 2.153 -1.562 3.762
H28 0.933 -2.850 3.685
H29 2.593 -3.214 4.196
H30 -0.468 1.637 0.655
H31 -0.043 4.050 0.794
H32 -1.452 4.540 -3.220
H33 -1.875 2.117 -3.364

Bonds of each atom but hydrogen, with their lengths:
C1: C2 1.337, H18 1.081, H19 1.082
C2: C1 1.337, C3 1.499, C10 1.479
C3: C2 1.499, O4 1.419, H20 1.094, H21 1.091
O4: C3 1.419, C5 1.351
C5: O4 1.351, C6 1.341, H22 1.082
C6: C5 1.341, P7 1.806, H23 1.085
P7: C6 1.806, C8 1.839, C9 1.839
C8: P7 1.839, H24 1.090, H25 1.091, H26 1.089
C9: P7 1.839, H27 1.088, H28 1.091, H29 1.090
C10: C2 1.479, C11 1.398, C17 1.399
C11: C10 1.398, C12 1.386, H30 1.081
C12: C11 1.386, C13 1.395, H31 1.080
C13: C12 1.395, C14 1.433, C16 1.396
C14: C13 1.433, N15 1.159
N15: C14 1.159
C16: C13 1.396, C17 1.386, H32 1.081
C17: C10 1.399, C16 1.386, H33 1.080

Double bonds: C1=C2, C5=C6
Triple bond: C14#N15
Aromatic bonds: C10:C11, C10:C17, C11:C12, C12:C13, C13:C16, C16:C17

C5=C6 E: O4 and P7 on opposite sides